Heats of reaction, calculated (isolated molecules, 298.15 K, ±0.04 eV)

reaction                                                                                          type                                ΔH (eV)  Gibbs energy of reaction (eV)
CCCNC(=O)C(CCC)C(F)(F)F + methane (C) → butane (CCCC) + CCCNC(=O)CC(F)(F)F                        exchange of groups with methane     0.192    0.098
CCCNC(=O)C(CCC)C(F)(F)F + water (O) → CCCC(C(=O)O)C(F)(F)F + CCCN                                 hydrolysis of the C(=O)-N bond      0.392    0.301
CCCNC(=O)C(CCC)C(F)(F)F + chlorine (ClCl) → CCCC(C(=O)NC(Cl)CC)C(F)(F)F + hydrogen chloride (Cl)  chlorination of a saturated carbon  -1.368   -1.319
CCCNC(=O)C(CCC)C(F)(F)F + chlorine (ClCl) → CCCC(C(=O)NCC(C)Cl)C(F)(F)F + hydrogen chloride (Cl)  chlorination of a saturated carbon  -1.398   -1.348